## Proton affinities (calculated, isolated molecules, 298.15 K, ±0.5 kcal/mol)

### N#Cc1ccccc1-c1ccccc1

ion formed	atom	proton affinity (kcal/mol)
[NH+]#Cc1ccccc1-c1ccccc1	N	199.3

### N#Cc1ccccc1Br

ion formed	atom	proton affinity (kcal/mol)
[NH+]#Cc1ccccc1Br	N	193.4